Reaction enthalpies from bond strengths (calculated, gas phase, 298.15 K, bond dissociation enthalpies in kJ/mol, machine-learned potential, ±2 kJ/mol)

CC(=O)NC(C)CCN + OO → CC(=O)NC(C)CCO + NO: ΔH -102 kJ/mol
  broken: C-N in CC(=O)NC(C)CCN 367, O-O in OO 210
  formed: C-O in CC(=O)NC(C)CCO 413, N-O in NO 266

N#CC(Cl)CC1CC1 + S → SC(Cl)CC1CC1 + C#N: ΔH 27 kJ/mol
  broken: C-C in N#CC(Cl)CC1CC1 473, S-H in S 380
  formed: C-S in SC(Cl)CC1CC1 298, C-H in C#N 528